Bonds broken and formed, calculated (gas phase, 298.15 K, bond dissociation enthalpies in kJ/mol, ±3 kJ/mol):

CC(C)(C)CC(=O)C=CCCc1ccccc1 + ClCl → Cl + CC(C)(C)C(Cl)C(=O)C=CCCc1ccccc1: ΔH -122.3 kJ/mol
  broken: H-C in CC(C)(C)CC(=O)C=CCCc1ccccc1 394.1, Cl-Cl in ClCl 242.0
  formed: H-Cl in Cl 431.1, C-Cl in CC(C)(C)C(Cl)C(=O)C=CCCc1ccccc1 327.3